Calculated bonds broken and formed (isolated molecules, 298.15 K, bond dissociation enthalpies in kcal/mol, ±0.6 kcal/mol)

CC(=O)c1cccc(C(C)(C)C)c1F + N → CC(C)(C)N + CC(=O)c1ccccc1F
Broken: C-C in CC(=O)c1cccc(C(C)(C)C)c1F 99.8, N-H in N 107.2
Formed: C-N in CC(C)(C)N 85.8, C-H in CC(=O)c1ccccc1F 115.3
ΔH = 207.0 - 201.1 = 5.9 kcal/mol